Calculated deprotonation enthalpies (isolated molecules, 298.15 K, ±0.5 kcal/mol)

COC(=O)c1c(Cl)cccc1NC(C)=O:

ion formed,atom,deprotonation enthalpy (kcal/mol)
COC(=O)c1c(Cl)cccc1[N-]C(C)=O,N,341.8
[CH2-]C(=O)Nc1cccc(Cl)c1C(=O)OC,C,362.6

C=CCNC(=O)C(N)SC:

ion formed,atom,deprotonation enthalpy (kcal/mol)
C=CC[N-]C(=O)C(N)SC,N,351.3
C=CCNC(=O)[C-](N)SC,C,363.8

COC(=O)CC(=O)c1cccc(OC)c1:

ion formed,atom,deprotonation enthalpy (kcal/mol)
COC(=O)[CH-]C(=O)c1cccc(OC)c1,C,341.6

CC(=O)CC(=O)CC(C)(C)C:

ion formed,atom,deprotonation enthalpy (kcal/mol)
CC(=O)[CH-]C(=O)CC(C)(C)C,C,339.1
CC(=O)CC(=O)[CH-]C(C)(C)C,C,354.1
[CH2-]C(=O)CC(=O)CC(C)(C)C,C,357.4

O=C(O)c1ccnnc1:

ion formed,atom,deprotonation enthalpy (kcal/mol)
O=C([O-])c1ccnnc1,O,327.7

CC(=O)Nc1ccc(C)cc1:

ion formed,atom,deprotonation enthalpy (kcal/mol)
CC(=O)[N-]c1ccc(C)cc1,N,349.6
[CH2-]C(=O)Nc1ccc(C)cc1,C,368.4

[N-]=[N+]=CC(=O)Cc1ccncc1:

ion formed,atom,deprotonation enthalpy (kcal/mol)
[N-]=[N+]=CC(=O)[CH-]c1ccncc1,C,338.8